Tautomeric equilibria (calculated, gas phase, 298.15 K, machine-learned potential, ±2 kJ/mol):

tautomer A: tautomer B; ΔH (A to B) (kJ/mol); ΔG (A to B) (kJ/mol)
C#CCC=C(S)OC: C#CCCC(=S)OC; -61; -58
C=C(O)NC(=O)C(=O)C(=C)C: C=C(C)C(=O)C(=O)NC(C)=O; -68; -71
C=C(O)N=C(O)C(=O)C(=C)C: C=C(C)C(=O)C(=O)NC(C)=O; -120; -123
C=C(C)C(=O)C(=O)N=C(C)O: C=C(C)C(=O)C(=O)NC(C)=O; -49; -47
C=C(C)C(=O)C(O)=NC(C)=O: C=C(C)C(=O)C(=O)NC(C)=O; -53; -51
NC(=O)C=C(O)OC(O)=COC(F)(F)F: NC(=O)CC(=O)OC(=O)COC(F)(F)F; -109; -111
N=C(O)C=C(O)OC(=O)COC(F)(F)F: NC(=O)CC(=O)OC(=O)COC(F)(F)F; -82; -86
NC(O)=CC(=O)OC(O)=COC(F)(F)F: NC(=O)CC(=O)OC(=O)COC(F)(F)F; -106; -108
NC(=O)C=C(O)OC(=O)COC(F)(F)F: NC(=O)CC(=O)OC(=O)COC(F)(F)F; -29; -31
C=C(O)NC1CCC(O)=C(CC)C1: CCC1CC(NC(C)=O)CCC1=O; -142; -145
CCC1CC(N=C(C)O)CC=C1O: CCC1CC(NC(C)=O)CCC1=O; -101; -104
C=C(O)NC1CC=C(O)C(CC)C1: CCC1CC(NC(C)=O)CCC1=O; -144; -149
C=C(O)NC1CCC(=O)C(CC)C1: CCC1CC(NC(C)=O)CCC1=O; -104; -108
C=C(O)c1ccc(CN)s1: CC(=O)c1ccc(CN)s1; -55; -57